# Molecules in contact (calculated, isolated molecules, best geometry found, against the relaxed molecules far apart, machine-learned potential, ±0.4 kJ/mol)

| pair | interaction energy (kJ/mol) | closest contact |
| --- | --- | --- |
| N#C/C=C/CF with fluoromethane (CF) | -18.3 | H···F 2.26 Å |
| CC[C@@H](O)CO with methyl formate (COC=O) | -18.6 | H···O 1.99 Å |
| N=C/C=C/N with hydrogen sulfide (S) | -18.9 | N···H 2.10 Å |
| hydrogen fluoride (F) with hydrogen fluoride (F) | -19.1 | F···H 1.82 Å |
| C=C[C@@](C)(N)O with benzonitrile (N#Cc1ccccc1) | -20.8 | H···N 2.33 Å |
| water (O) with water (O) | -20.9 | H···O 1.95 Å |
| Cl/C=C/CBr with benzonitrile (N#Cc1ccccc1) | -22.7 | H···C 2.79 Å |
| ClC1C=CC=C1 with chloroform (ClC(Cl)Cl) | -22.7 | Cl···H 2.72 Å |
| C#CC=C=CN with benzonitrile (N#Cc1ccccc1) | -23.1 | C···H 2.67 Å |
| C[S@@](=O)/C=C/S with ethylene oxide (C1CO1) | -24.7 | H···O 2.23 Å |
| ClC[C@@H]1CS1 with hydrogen fluoride (F) | -28.5 | S···H 2.19 Å |
| C=C(O)CO with acetaldehyde (CC=O) | -38.1 | H···O 1.88 Å |

15
N#C/C=C/CF and CF, interaction energy -18.3 kJ/mol
N 1.8970 1.8469 0.0124
C 1.3422 1.0822 0.6828
C 0.6683 0.1407 1.5209
C -0.3633 -0.5742 1.0652
C -1.0948 -1.5646 1.8985
F -0.5682 -1.6335 3.1723
H 1.0286 0.0317 2.5329
H -0.7043 -0.4498 0.0453
H -1.0321 -2.5583 1.4530
H -2.1470 -1.2889 1.9825
C 0.2380 1.0371 -2.9157
F -0.5714 0.2559 -2.0940
H 0.8781 0.3734 -3.4903
H -0.4049 1.6098 -3.5779
H 0.8338 1.6915 -2.2879

24
CC[C@@H](O)CO and COC=O, interaction energy -18.6 kJ/mol
C -1.0631 3.4214 -0.2449
C -0.6400 2.2886 0.6820
C 0.2274 1.2396 0.0035
O 0.7301 0.3007 0.9577
C -0.5308 0.4074 -1.0070
O 0.3026 -0.4539 -1.7420
H -1.5870 4.1981 0.3092
H -1.7287 3.0740 -1.0329
H -0.1949 3.8792 -0.7200
H -0.0720 2.7005 1.5196
H -1.5132 1.7946 1.1139
H 1.0644 1.7236 -0.5113
H 1.4151 0.7265 1.4755
H -1.3114 -0.1465 -0.4682
H -1.0202 1.0566 -1.7308
H 0.8504 -0.9645 -1.1317
C -0.3511 -2.9548 0.5493
O 0.7404 -3.8897 0.6406
C 1.8663 -3.4875 0.0650
O 2.0318 -2.4444 -0.5114
H -0.0697 -2.0065 0.9997
H -0.6179 -2.7967 -0.4932
H -1.1685 -3.4174 1.0887
H 2.6401 -4.2489 0.1886

14
N=C/C=C/N and S, interaction energy -18.9 kJ/mol
N 0.4538 1.7031 -0.7413
C 0.1633 0.5254 -0.3287
C 0.1542 0.0436 1.0342
C -0.1755 -1.2347 1.3006
N -0.2853 -1.7996 2.5435
H 0.6926 2.3123 0.0404
H -0.1065 -0.2017 -1.0961
H 0.4118 0.7307 1.8325
H -0.4322 -1.8961 0.4823
H 0.1319 -1.3120 3.3157
H -0.2298 -2.7985 2.6036
S 0.0983 0.9770 -4.0413
H -1.1616 1.4147 -4.1187
H 0.2852 1.5360 -2.8267